Electron affinities of radicals (calculated, isolated molecules, 298.15 K, from a machine-learned potential, ±0.4 kcal/mol):

radical,anion,electron affinity (kcal/mol)
[NH]N=CO,[NH-]N=CO,29.1
[NH]N=CC1CCC1,[NH-]N=CC1CCC1,30.2
[NH]N=CF,[NH-]N=CF,32.6
[NH]N=CCO,[NH-]N=CCO,40.8
NN=C[O],NN=C[O-],41.1
[NH]N=CCF,[NH-]N=CCF,41.2
[NH]N=CCl,[NH-]N=CCl,41.7
[NH]N=CBr,[NH-]N=CBr,44.6
[NH]N=CB(O)O,[NH-]N=CB(O)O,48.7
NN=C[CH]C(=O)O,NN=C[CH-]C(=O)O,49.0
[NH]N=CC(N)=O,[NH-]N=CC(N)=O,53.7
NN=CC[O],NN=CC[O-],56.1
[NH]N=CC(=O)O,[NH-]N=CC(=O)O,62.7
[NH]C(=O)C=NN,[NH-]C(=O)C=NN,76.3
NN=CC([O])=O,NN=CC(=O)[O-],89.5
NN=CCC([O])=O,NN=CCC(=O)[O-],89.8